Computed conformers of CCOc1cc(C(F)F)oc1NS(=O)(=O)c1ccccc1 (isolated molecules, atoms numbered as in the SMILES, hydrogens last, machine-learned potential, ±0.4 kJ/mol):

conformer,shape,ΔE (kJ/mol)
1,C1-C2-O3-C4 179°; C2-O3-C4-C5 11°; C5-C6-C7-F8 102°; O10-C11-N12-S13 -90°; C11-N12-S13-O14 -175°,0.0
2,C1-C2-O3-C4 -178°; C2-O3-C4-C5 -50°; C5-C6-C7-F8 98°; O10-C11-N12-S13 83°; C11-N12-S13-O14 167°,2.4
3,C1-C2-O3-C4 170°; C2-O3-C4-C5 -159°; C5-C6-C7-F8 106°; O10-C11-N12-S13 -77°; C11-N12-S13-O14 159°,2.5
4,C1-C2-O3-C4 -176°; C2-O3-C4-C5 -14°; C5-C6-C7-F8 106°; O10-C11-N12-S13 86°; C11-N12-S13-O14 -179°,5.5
5,C1-C2-O3-C4 -83°; C2-O3-C4-C5 6°; C5-C6-C7-F8 21°; O10-C11-N12-S13 -93°; C11-N12-S13-O14 -171°,6.2